Bond dissociation enthalpies of CC(=O)Cc1ccc(CO)s1 (computed, isolated molecules, 298.15 K, ±0.5 kcal/mol)

bond	radicals formed	bond dissociation enthalpy (kcal/mol)
C-C	acetyl radical, C[C]=O + [CH2]c1ccc(CO)s1	67.7
C-O	[CH2]c1ccc(CC(C)=O)s1 + hydroxyl radical, [OH]	78.3
C-H	CC(=O)[CH]c1ccc(CO)s1 + hydrogen atom, [H]	80.0
C-H	CC(=O)Cc1ccc([CH]O)s1 + hydrogen atom, [H]	82.5
C-C	methyl radical, [CH3] + O=[C]Cc1ccc(CO)s1	85.0
C-H	[CH2]C(=O)Cc1ccc(CO)s1 + hydrogen atom, [H]	96.2
C-C	[CH2]C(C)=O + OCc1cc[c]s1	101.1
C-C	CC(=O)Cc1cc[c]s1 + [CH2]O	104.0
O-H	CC(=O)Cc1ccc(C[O])s1 + hydrogen atom, [H]	106.4
C-H	CC(=O)Cc1[c]cc(CO)s1 + hydrogen atom, [H]	115.3
C-H	CC(=O)Cc1c[c]c(CO)s1 + hydrogen atom, [H]	115.3